Computed reaction enthalpies from bond strengths (gas phase, 298.15 K, bond dissociation enthalpies in kJ/mol, machine-learned potential, ±2 kJ/mol):

NCNS(=O)(=O)CF + CCl -> CN + O=S(=O)(CF)NCCl
Broken: N-C in NCNS(=O)(=O)CF 357, C-Cl in CCl 350
Formed: N-C in CN 352, C-Cl in O=S(=O)(CF)NCCl 337
ΔH = 707 - 689 = 18 kJ/mol